Computed positions (bohr), a relaxed molecule. Atoms in the order of the SMILES, hydrogens last

# CC(=O)OC(=N)Cc1cccs1

Positions:
C1 -4.465 -0.178 2.274
C2 -2.109 -1.733 2.167
O3 -0.656 -2.097 3.868
O4 -1.801 -2.738 -0.186
C5 0.548 -3.760 -0.821
N6 0.707 -5.885 -1.873
C7 2.810 -2.084 -0.403
C8 2.308 0.631 -1.025
C9 2.027 2.607 0.616
C10 1.468 4.929 -0.620
C11 1.328 4.665 -3.182
S12 1.879 1.611 -4.097
H13 -6.044 -1.230 1.486
H14 -4.843 0.355 4.215
H15 -4.182 1.502 1.119
H16 -1.026 -6.716 -1.976
H17 4.329 -2.866 -1.545
H18 3.360 -2.208 1.575
H19 2.207 2.388 2.639
H20 1.198 6.704 0.344
H21 0.956 6.099 -4.577

Bonds of each atom but hydrogen, with their lengths:
C1: C2 2.825, H13 2.054, H14 2.048, H15 2.058
C2: C1 2.825, O3 2.267, O4 2.577
O3: C2 2.267
O4: C2 2.577, C5 2.639
C5: O4 2.639, N6 2.376, C7 2.846
N6: C5 2.376, H16 1.925
C7: C5 2.846, C8 2.830, H17 2.055, H18 2.057
C8: C7 2.830, C9 2.584, S12 3.253
C9: C8 2.584, C10 2.689, H19 2.043
C10: C9 2.689, C11 2.579, H20 2.038
C11: C10 2.579, S12 3.235, H21 2.035
S12: C8 3.253, C11 3.235